Conformers, calculated (isolated molecules, atoms numbered as in the SMILES, hydrogens last, from a machine-learned potential, ±0.4 kJ/mol)

Cc1ccc([C@@H](O)/C=C/[S@@](C)=O)cc1

{"conformer": "1", "shape": "C4-C5-C6-O7 123°; C5-C6-O7-H21 -48°; C5-C6-C8-C9 -121°; C8-C9-S10-C11 -118°", "relative_energy_kj_per_mol": 0.0}
{"conformer": "2", "shape": "C4-C5-C6-O7 127°; C5-C6-O7-H21 -49°; C5-C6-C8-C9 -121°; C8-C9-S10-C11 -117°", "relative_energy_kj_per_mol": 0.2}
{"conformer": "3", "shape": "C4-C5-C6-O7 113°; C5-C6-O7-H21 -44°; C5-C6-C8-C9 -121°; C8-C9-S10-C11 -118°", "relative_energy_kj_per_mol": 0.3}
{"conformer": "4", "shape": "C4-C5-C6-O7 133°; C5-C6-O7-H21 -44°; C5-C6-C8-C9 115°; C8-C9-S10-C11 -117°", "relative_energy_kj_per_mol": 7.4}
{"conformer": "5", "shape": "C4-C5-C6-O7 -131°; C5-C6-O7-H21 48°; C5-C6-C8-C9 120°; C8-C9-S10-C11 -115°", "relative_energy_kj_per_mol": 9.4}

CC(=O)[C@@H](N)C(=O)NCS(C)(=O)=O

{"conformer": "1", "shape": "C1-C2-C4-N5 172°; C2-C4-N5-H18 -124°; C2-C4-C6-O7 68°; C4-C6-N8-C9 -178°; C6-N8-C9-S10 95°; hydrogen bond N5-H···O3 2.08 Å; hydrogen bond N8-H···N5 2.09 Å", "relative_energy_kj_per_mol": 0.0}
{"conformer": "2", "shape": "C1-C2-C4-N5 179°; C2-C4-N5-H18 -8°; C2-C4-C6-O7 69°; C4-C6-N8-C9 -179°; C6-N8-C9-S10 96°; hydrogen bond N5-H···O3 2.07 Å; hydrogen bond N8-H···N5 2.10 Å", "relative_energy_kj_per_mol": 0.1}
{"conformer": "3", "shape": "C1-C2-C4-N5 159°; C2-C4-N5-H18 -101°; C2-C4-C6-O7 53°; C4-C6-N8-C9 176°; C6-N8-C9-S10 -101°; hydrogen bond N5-H···O3 2.17 Å; hydrogen bond N8-H···N5 2.09 Å", "relative_energy_kj_per_mol": 0.4}
{"conformer": "4", "shape": "C1-C2-C4-N5 162°; C2-C4-N5-H18 12°; C2-C4-C6-O7 57°; C4-C6-N8-C9 177°; C6-N8-C9-S10 -100°; hydrogen bond N5-H···O3 2.14 Å; hydrogen bond N8-H···N5 2.09 Å", "relative_energy_kj_per_mol": 0.6}

Cl[C@@H]1CCO[C@@H](Cl)CC1

{"conformer": "1", "shape": "differs in other angles", "relative_energy_kj_per_mol": 0.0}
{"conformer": "2", "shape": "differs in other angles", "relative_energy_kj_per_mol": 7.9}
{"conformer": "3", "shape": "differs in other angles", "relative_energy_kj_per_mol": 23.4}
{"conformer": "4", "shape": "differs in other angles", "relative_energy_kj_per_mol": 29.1}
{"conformer": "5", "shape": "differs in other angles", "relative_energy_kj_per_mol": 30.6}

Cc1ccc(CONc2n[nH]nc2S(=O)(=O)Nc2cccs2)nn1

{"conformer": "1", "shape": "C4-C5-C6-O7 125°; C5-C6-O7-N8 79°; C6-O7-N8-C9 71°; O7-N8-C9-N10 -148°; N12-C13-S14-O15 112°; hydrogen bond N8-H···N23 2.11 Å; hydrogen bond N17-H···O7 2.12 Å", "relative_energy_kj_per_mol": 0.0}
{"conformer": "2", "shape": "C4-C5-C6-O7 -87°; C5-C6-O7-N8 69°; C6-O7-N8-C9 112°; O7-N8-C9-N10 -46°; N12-C13-S14-O15 -40°; hydrogen bond N8-H···O16 2.16 Å", "relative_energy_kj_per_mol": 3.5}
{"conformer": "3", "shape": "C4-C5-C6-O7 -14°; C5-C6-O7-N8 177°; C6-O7-N8-C9 102°; O7-N8-C9-N10 -31°; N12-C13-S14-O15 163°; hydrogen bond N8-H···O15 2.21 Å", "relative_energy_kj_per_mol": 3.8}
{"conformer": "4", "shape": "C4-C5-C6-O7 -42°; C5-C6-O7-N8 -95°; C6-O7-N8-C9 82°; O7-N8-C9-N10 70°; N12-C13-S14-O15 58°; hydrogen bond N17-H···N23 2.13 Å", "relative_energy_kj_per_mol": 9.6}
{"conformer": "5", "shape": "C4-C5-C6-O7 -53°; C5-C6-O7-N8 165°; C6-O7-N8-C9 -110°; O7-N8-C9-N10 37°; N12-C13-S14-O15 47°; hydrogen bond N8-H···O16 2.19 Å", "relative_energy_kj_per_mol": 15.2}